## Geometry (calculated, isolated molecules, Å, at the energy minimum)

29
C9H13BrN4OS
H -2.967 1.812 0.152
Br 1.029 2.960 1.474
N -0.749 -2.809 0.288
C -0.062 -1.667 0.209
C -0.486 -0.495 -0.615
N 0.009 -3.575 1.049
H 2.607 0.783 1.989
H 1.034 0.154 2.514
H -2.333 0.365 -1.724
H 0.046 0.496 -2.484
H 1.655 1.294 -0.256
S -2.232 -0.812 -1.092
H 1.610 -2.031 -1.700
C 0.328 -0.357 -1.878
C 1.695 0.297 1.655
C 1.110 -1.834 0.965
H -0.261 -4.513 1.282
C 1.016 1.188 0.619
C -0.422 0.841 0.203
N -1.019 1.911 -0.592
O 2.118 -0.963 1.147
N 1.139 -3.048 1.497
H -2.532 3.345 -0.604
C 1.304 -1.169 -2.277
H 1.817 -0.988 -3.210
H -1.013 0.687 1.111
H -1.944 2.966 1.027
C -2.171 2.546 0.041
H -0.326 2.618 -0.791

Structure: C=C[C@@]1(S)c2n[nH]nc2OC[C@H](Br)[C@H]1NC

10
C3H4N2S
N -1.542 0.418 -0.923
C -0.262 0.133 -0.479
H -0.627 -0.008 1.712
H -2.276 -0.009 -0.384
H 1.987 -0.405 1.922
C 1.420 -0.242 1.021
C 0.077 -0.042 0.896
H -1.655 0.274 -1.913
S 2.143 -0.191 -0.517
N 0.735 0.072 -1.336

Structure: Nc1ccsn1

22
C10H9F3
C 0.555 0.267 -1.132
C -1.894 -0.902 -1.736
C -1.435 -0.877 -0.423
F 2.588 -0.562 0.925
H -1.479 -0.364 -3.771
F 1.816 -1.217 2.824
H -2.847 -1.359 -1.963
H 1.505 0.728 -0.903
F 1.378 -2.339 1.040
H 0.909 1.110 2.906
H 0.702 0.674 -3.228
C -0.210 -0.295 -0.108
C -1.127 -0.344 -2.749
C 0.099 0.239 -2.444
C 0.029 2.232 1.379
C 0.438 1.092 1.930
H 0.168 3.168 1.899
C 1.520 -1.102 1.520
H -0.450 2.260 0.411
H -0.487 -0.812 1.929
C 0.256 -0.280 1.328
H -2.033 -1.317 0.364

Structure: C=C[C@@H](c1ccccc1)C(F)(F)F

15
C4H4F4O2S
O 0.182 1.699 1.048
C -0.673 0.912 0.267
F 0.085 -2.491 -2.911
F 1.334 2.028 2.839
H -1.214 1.580 -0.394
S -2.048 -0.898 -1.600
C 0.482 1.203 2.269
F -0.600 1.103 3.043
O 0.159 0.047 -0.497
C -0.455 -0.786 -1.343
F 1.028 -0.010 2.208
H 1.163 -2.160 -1.250
H 1.302 -0.940 -2.534
H -1.361 0.324 0.871
C 0.615 -1.609 -2.015

Structure: FCC(=S)OCOC(F)(F)F

13
C6H4N2S
H 3.092 -1.595 -1.902
H 0.508 1.832 -0.919
N 0.348 -1.780 0.263
C -0.568 0.426 0.311
C 1.264 -1.294 -0.579
N 1.362 -0.038 -1.022
C -2.373 2.136 1.171
H -1.308 -1.294 1.383
S 2.438 -2.469 -1.130
H -3.099 2.832 1.513
C -1.547 1.348 0.781
C -0.560 -0.915 0.700
C 0.443 0.810 -0.571

Structure: C#Cc1cnc(S)nc1

21
C7H12O2
H -1.604 0.681 -0.060
O 2.691 1.939 -1.756
C -0.717 0.610 0.571
H -0.814 1.365 1.355
C 1.697 2.621 -1.697
H 0.256 -0.931 1.750
C -0.527 -3.280 0.714
H -0.956 -3.453 1.701
O -1.288 -1.708 -0.902
C -0.680 -0.768 1.209
H -1.476 -0.878 1.953
H 1.414 0.857 0.377
H 1.659 3.592 -2.224
H 0.284 3.053 -0.203
C 0.527 0.897 -0.258
H -0.385 2.309 -1.628
C -0.872 -1.900 0.219
H 0.557 -3.359 0.816
C 0.459 2.254 -0.932
H -0.879 -4.029 0.012
H 0.653 0.126 -1.018

Structure: CC(=O)CCCCC=O